Isomers, computed (gas phase, 298.15 K)

**C4H7N3O (±0.4 kcal/mol)**

isomer               relative enthalpy (kcal/mol)
C[C@@H](N)c1cnon1    62.5
CCOc1cnn[nH]1        45.2
CNC(=O)CC=[N+]=[N-]  44.0
Nc1c[nH]c(CO)n1      12.4
N#CCNCC(N)=O         11.2
N#CC[C@@H](N)C(N)=O  0.0

**C6H10O3 (±0.19 kcal/mol)**

isomer           relative enthalpy (kcal/mol)
CO/C=C\COC(C)=O  2.3
CO/C=C/COC(C)=O  0.0

**C6H7F3N2O (±0.5 kcal/mol)**

isomer                  relative enthalpy (kcal/mol)
C/N=C(/CCC#N)OC(F)(F)F  20.3
N#CCNC(=O)CCC(F)(F)F    0.0

**C9H13FN2O3S (±0.7 kcal/mol)**

isomer                             relative enthalpy (kcal/mol)
COc1cc(F)cc(S(N)(=O)=O)c1N(C)C     16.2
CS(=O)(=O)c1ccc([C@@H](CN)CO)nc1F  0.0